Computed bond lengths and angles (gas phase, atoms numbered as in the SMILES, hydrogens last)

C[C@@H](CCl)OC(=O)CC=O:

| bond | length (Å) |
| --- | --- |
| C1-C2 | 1.508 |
| C2-C3 | 1.518 |
| C3-Cl4 | 1.782 |
| C2-O5 | 1.447 |
| O5-C6 | 1.342 |
| C6=O7 | 1.202 |
| C6-C8 | 1.504 |
| C8-C9 | 1.511 |
| C9=O10 | 1.204 |
| C1-H11 | 1.087 |
| C1-H12 | 1.088 |
| C1-H13 | 1.089 |
| C2-H14 | 1.088 |
| C3-H15 | 1.085 |
| C3-H16 | 1.086 |
| C8-H17 | 1.091 |
| C8-H18 | 1.089 |
| C9-H19 | 1.103 |

| angle | value (degrees) |
| --- | --- |
| C1-C2-C3 | 113.8 |
| C1-C2-O5 | 106.4 |
| C3-C2-O5 | 106.7 |
| C2-C3-Cl4 | 110.1 |
| C2-O5-C6 | 116.1 |
| O5-C6-O7 | 124.9 |
| O5-C6-C8 | 110.5 |
| O7-C6-C8 | 124.6 |
| C6-C8-C9 | 110.6 |
| C8-C9-O10 | 124.0 |

CO[C@@H]1[C@@H](OC)c2nnc(Cc3ccccn3)nc2C[C@@H]1N(C)C:

| bond | length (Å) |
| --- | --- |
| C1-O2 | 1.417 |
| O2-C3 | 1.413 |
| C3-C4 | 1.522 |
| C4-O5 | 1.417 |
| O5-C6 | 1.418 |
| C4-C7 | 1.504 |
| C7:N8 | 1.325 |
| N8:N9 | 1.333 |
| N9:C10 | 1.333 |
| C10-C11 | 1.499 |
| C11-C12 | 1.512 |
| C12:C13 | 1.396 |
| C13:C14 | 1.385 |
| C14:C15 | 1.390 |
| C15:C16 | 1.387 |
| C16:N17 | 1.337 |
| C10:N18 | 1.342 |
| N18:C19 | 1.323 |
| C19-C20 | 1.499 |
| C20-C21 | 1.527 |
| C21-N22 | 1.467 |
| N22-C23 | 1.457 |
| N22-C24 | 1.457 |
| C21-C3 | 1.535 |
| C19:C7 | 1.404 |
| N17:C12 | 1.335 |
| C1-H25 | 1.089 |
| C1-H26 | 1.094 |
| C1-H27 | 1.086 |
| C3-H28 | 1.092 |
| C4-H29 | 1.094 |
| C6-H30 | 1.086 |
| C6-H31 | 1.090 |
| C6-H32 | 1.093 |
| C11-H33 | 1.086 |
| C11-H34 | 1.090 |
| C13-H35 | 1.081 |
| C14-H36 | 1.081 |
| C15-H37 | 1.080 |
| C16-H38 | 1.082 |
| C20-H39 | 1.093 |
| C20-H40 | 1.088 |
| C21-H41 | 1.103 |
| C23-H42 | 1.088 |
| C23-H43 | 1.101 |
| C23-H44 | 1.086 |
| C24-H45 | 1.086 |
| C24-H46 | 1.088 |
| C24-H47 | 1.101 |

| angle | value (degrees) |
| --- | --- |
| C1-O2-C3 | 113.9 |
| O2-C3-C4 | 105.9 |
| O2-C3-C21 | 112.3 |
| C4-C3-C21 | 109.6 |
| C3-C4-O5 | 106.9 |
| C3-C4-C7 | 110.1 |
| O5-C4-C7 | 111.5 |
| C4-O5-C6 | 113.2 |
| C4-C7-N8 | 117.7 |
| C4-C7-C19 | 120.9 |
| N8-C7-C19 | 121.4 |
| C7-N8-N9 | 118.9 |
| N8-N9-C10 | 118.2 |
| N9-C10-C11 | 116.6 |

CO[C@@H]1[C@H](N(C)C)Cc2nc(Cc3ccccn3)nnc2[C@@H]1OC:

| bond | length (Å) |
| --- | --- |
| C1-O2 | 1.417 |
| O2-C3 | 1.413 |
| C3-C4 | 1.536 |
| C4-N5 | 1.456 |
| N5-C6 | 1.450 |
| N5-C7 | 1.454 |
| C4-C8 | 1.523 |
| C8-C9 | 1.498 |
| C9:N10 | 1.323 |
| N10:C11 | 1.340 |
| C11-C12 | 1.500 |
| C12-C13 | 1.511 |
| C13:C14 | 1.397 |
| C14:C15 | 1.385 |
| C15:C16 | 1.390 |
| C16:C17 | 1.387 |
| C17:N18 | 1.338 |
| C11:N19 | 1.332 |
| N19:N20 | 1.332 |
| N20:C21 | 1.324 |
| C21-C22 | 1.519 |
| C22-O23 | 1.406 |
| O23-C24 | 1.420 |
| C22-C3 | 1.526 |
| C21:C9 | 1.409 |
| N18:C13 | 1.335 |
| C1-H25 | 1.086 |
| C1-H26 | 1.094 |
| C1-H27 | 1.087 |
| C3-H28 | 1.095 |
| C4-H29 | 1.095 |
| C6-H30 | 1.089 |
| C6-H31 | 1.101 |
| C6-H32 | 1.089 |
| C7-H33 | 1.089 |
| C7-H34 | 1.099 |
| C7-H35 | 1.086 |
| C8-H36 | 1.089 |
| C8-H37 | 1.090 |
| C12-H38 | 1.089 |
| C12-H39 | 1.086 |
| C14-H40 | 1.081 |
| C15-H41 | 1.081 |
| C16-H42 | 1.080 |
| C17-H43 | 1.082 |
| C22-H44 | 1.099 |
| C24-H45 | 1.088 |
| C24-H46 | 1.086 |
| C24-H47 | 1.094 |

| angle | value (degrees) |
| --- | --- |
| C1-O2-C3 | 114.7 |
| O2-C3-C4 | 107.9 |
| O2-C3-C22 | 111.2 |
| C4-C3-C22 | 108.1 |
| C3-C4-N5 | 116.8 |
| C3-C4-C8 | 108.5 |
| N5-C4-C8 | 111.5 |
| C4-N5-C6 | 112.1 |
| C4-N5-C7 | 115.6 |
| C6-N5-C7 | 110.0 |
| C4-C8-C9 | 111.7 |
| C8-C9-N10 | 117.9 |
| C8-C9-C21 | 122.4 |
| N10-C9-C21 | 119.7 |

CO[C@@H]1[C@H](OC)c2nnc(Cc3ccccn3)nc2C[C@H]1N(C)C:

| bond | length (Å) |
| --- | --- |
| C1-O2 | 1.410 |
| O2-C3 | 1.405 |
| C3-C4 | 1.529 |
| C4-O5 | 1.414 |
| O5-C6 | 1.416 |
| C4-C7 | 1.505 |
| C7:N8 | 1.327 |
| N8:N9 | 1.332 |
| N9:C10 | 1.334 |
| C10-C11 | 1.499 |
| C11-C12 | 1.512 |
| C12:C13 | 1.397 |
| C13:C14 | 1.385 |
| C14:C15 | 1.390 |
| C15:C16 | 1.387 |
| C16:N17 | 1.337 |
| C10:N18 | 1.341 |
| N18:C19 | 1.324 |
| C19-C20 | 1.497 |
| C20-C21 | 1.531 |
| C21-N22 | 1.458 |
| N22-C23 | 1.454 |
| N22-C24 | 1.450 |
| C21-C3 | 1.533 |
| C19:C7 | 1.404 |
| N17:C12 | 1.335 |
| C1-H25 | 1.086 |
| C1-H26 | 1.095 |
| C1-H27 | 1.092 |
| C3-H28 | 1.102 |
| C4-H29 | 1.095 |
| C6-H30 | 1.091 |
| C6-H31 | 1.086 |
| C6-H32 | 1.094 |
| C11-H33 | 1.086 |
| C11-H34 | 1.089 |
| C13-H35 | 1.081 |
| C14-H36 | 1.081 |
| C15-H37 | 1.080 |
| C16-H38 | 1.082 |
| C20-H39 | 1.089 |
| C20-H40 | 1.093 |
| C21-H41 | 1.090 |
| C23-H42 | 1.095 |
| C23-H43 | 1.090 |
| C23-H44 | 1.089 |
| C24-H45 | 1.089 |
| C24-H46 | 1.090 |
| C24-H47 | 1.098 |

| angle | value (degrees) |
| --- | --- |
| C1-O2-C3 | 113.9 |
| O2-C3-C4 | 112.7 |
| O2-C3-C21 | 107.9 |
| C4-C3-C21 | 109.9 |
| C3-C4-O5 | 107.4 |
| C3-C4-C7 | 109.9 |
| O5-C4-C7 | 110.8 |
| C4-O5-C6 | 113.3 |
| C4-C7-N8 | 117.6 |
| C4-C7-C19 | 121.1 |
| N8-C7-C19 | 121.3 |
| C7-N8-N9 | 119.0 |
| N8-N9-C10 | 118.2 |
| N9-C10-C11 | 116.6 |

CO[C@H]1[C@H](N(C)C)Cc2nc(Cc3ccccn3)nnc2[C@@H]1OC:

| bond | length (Å) |
| --- | --- |
| C1-O2 | 1.413 |
| O2-C3 | 1.415 |
| C3-C4 | 1.551 |
| C4-N5 | 1.460 |
| N5-C6 | 1.454 |
| N5-C7 | 1.452 |
| C4-C8 | 1.546 |
| C8-C9 | 1.490 |
| C9:N10 | 1.317 |
| N10:C11 | 1.351 |
| C11-C12 | 1.498 |
| C12-C13 | 1.510 |
| C13:C14 | 1.396 |
| C14:C15 | 1.386 |
| C15:C16 | 1.389 |
| C16:C17 | 1.387 |
| C17:N18 | 1.337 |
| C11:N19 | 1.329 |
| N19:N20 | 1.342 |
| N20:C21 | 1.318 |
| C21-C22 | 1.500 |
| C22-O23 | 1.419 |
| O23-C24 | 1.417 |
| C22-C3 | 1.525 |
| C21:C9 | 1.408 |
| N18:C13 | 1.335 |
| C1-H25 | 1.093 |
| C1-H26 | 1.086 |
| C1-H27 | 1.092 |
| C3-H28 | 1.094 |
| C4-H29 | 1.093 |
| C6-H30 | 1.099 |
| C6-H31 | 1.088 |
| C6-H32 | 1.089 |
| C7-H33 | 1.090 |
| C7-H34 | 1.089 |
| C7-H35 | 1.099 |
| C8-H36 | 1.091 |
| C8-H37 | 1.088 |
| C12-H38 | 1.089 |
| C12-H39 | 1.087 |
| C14-H40 | 1.082 |
| C15-H41 | 1.081 |
| C16-H42 | 1.080 |
| C17-H43 | 1.082 |
| C22-H44 | 1.093 |
| C24-H45 | 1.092 |
| C24-H46 | 1.086 |
| C24-H47 | 1.092 |

| angle | value (degrees) |
| --- | --- |
| C1-O2-C3 | 112.7 |
| O2-C3-C4 | 110.9 |
| O2-C3-C22 | 105.2 |
| C4-C3-C22 | 114.6 |
| C3-C4-N5 | 110.4 |
| C3-C4-C8 | 113.5 |
| N5-C4-C8 | 114.8 |
| C4-N5-C6 | 113.7 |
| C4-N5-C7 | 112.5 |
| C6-N5-C7 | 110.4 |
| C4-C8-C9 | 109.6 |
| C8-C9-N10 | 121.9 |
| C8-C9-C21 | 117.9 |
| N10-C9-C21 | 120.2 |

N[C@@H]1C[C@@H]2C[C@@H](S(=O)(=O)c3nnco3)CC[C@@H]2[C@@H]1N(O)CCO:

| bond | length (Å) |
| --- | --- |
| N1-C2 | 1.466 |
| C2-C3 | 1.546 |
| C3-C4 | 1.534 |
| C4-C5 | 1.525 |
| C5-C6 | 1.530 |
| C6-S7 | 1.776 |
| S7=O8 | 1.429 |
| S7=O9 | 1.429 |
| S7-C10 | 1.782 |
| C10:N11 | 1.287 |
| N11:N12 | 1.404 |
| N12:C13 | 1.286 |
| C13:O14 | 1.355 |
| C6-C15 | 1.524 |
| C15-C16 | 1.527 |
| C16-C17 | 1.530 |
| C17-C18 | 1.534 |
| C18-N19 | 1.460 |
| N19-O20 | 1.445 |
| N19-C21 | 1.465 |
| C21-C22 | 1.517 |
| C22-O23 | 1.413 |
| C18-C2 | 1.558 |
| C17-C4 | 1.537 |
| O14:C10 | 1.348 |
| N1-H24 | 1.012 |
| N1-H25 | 1.012 |
| C2-H26 | 1.088 |
| C3-H27 | 1.092 |
| C3-H28 | 1.090 |
| C4-H29 | 1.093 |
| C5-H30 | 1.093 |
| C5-H31 | 1.090 |
| C6-H32 | 1.093 |
| C13-H33 | 1.074 |
| C15-H34 | 1.092 |
| C15-H35 | 1.089 |
| C16-H36 | 1.088 |
| C16-H37 | 1.093 |
| C17-H38 | 1.093 |
| C18-H39 | 1.100 |
| O20-H40 | 0.974 |
| C21-H41 | 1.097 |
| C21-H42 | 1.087 |
| C22-H43 | 1.094 |
| C22-H44 | 1.089 |
| O23-H45 | 0.965 |

| angle | value (degrees) |
| --- | --- |
| N1-C2-C3 | 116.2 |
| N1-C2-C18 | 112.5 |
| C3-C2-C18 | 104.6 |
| C2-C3-C4 | 105.6 |
| C3-C4-C5 | 115.6 |
| C3-C4-C17 | 103.1 |
| C5-C4-C17 | 114.4 |
| C4-C5-C6 | 111.0 |
| C5-C6-S7 | 107.2 |
| C5-C6-C15 | 111.5 |
| S7-C6-C15 | 111.9 |
| C6-S7-O8 | 109.7 |
| C6-S7-O9 | 110.5 |
| C6-S7-C10 | 101.2 |